Reaction energies, computed (gas phase, 298.15 K, ±0.6 kcal/mol)

reaction: type | ΔH (kcal/mol) | ΔG (kcal/mol) | log10 K
ClC1CCSc2ncoc21 + hydrogen chloride, Cl -> c1nc2c(o1)CCCS2 + chlorine, ClCl: reverse of the chlorination of a saturated carbon | 29.7 | 29.1 | -21.3
O=S1CCCc2ocnc21 + water, O -> c1nc2c(o1)CCCS2 + hydrogen peroxide, OO: reverse of the oxidation of the sulfur atom with hydrogen peroxide | 48.8 | 47.4 | -34.7
Clc1nc2c(o1)CNCN2 + hydrogen chloride, Cl -> c1nc2c(o1)CNCN2 + chlorine, ClCl: reverse of the chlorination of the aromatic ring | 26.0 | 25.5 | -18.7
ClC1NCc2ocnc2N1 + hydrogen chloride, Cl -> c1nc2c(o1)CNCN2 + chlorine, ClCl: reverse of the chlorination of a saturated carbon | 35.2 | 34.8 | -25.5
ClC1OCCc2ncoc21 + hydrogen chloride, Cl -> c1nc2c(o1)COCC2 + chlorine, ClCl: reverse of the chlorination of a saturated carbon | 32.7 | 32.2 | -23.6
ClC1Cc2ncoc2CO1 + hydrogen chloride, Cl -> c1nc2c(o1)COCC2 + chlorine, ClCl: reverse of the chlorination of a saturated carbon | 32.8 | 32.2 | -23.6
ClC1Cc2ncoc2CS1 + hydrogen chloride, Cl -> c1nc2c(o1)CSCC2 + chlorine, ClCl: reverse of the chlorination of a saturated carbon | 28.7 | 28.0 | -20.5
Clc1nc2c(o1)CSCC2 + hydrogen chloride, Cl -> c1nc2c(o1)CSCC2 + chlorine, ClCl: reverse of the chlorination of the aromatic ring | 26.0 | 25.5 | -18.7
ClC1CCC2c3scnc3CC2C1 + hydrogen chloride, Cl -> c1nc2c(s1)C1CCCCC1C2 + chlorine, ClCl: reverse of the chlorination of a saturated carbon | 30.6 | 30.0 | -22.0
Clc1nc2c(s1)C1CCCCC1C2 + hydrogen chloride, Cl -> c1nc2c(s1)C1CCCCC1C2 + chlorine, ClCl: reverse of the chlorination of the aromatic ring | 26.1 | 25.7 | -18.8
ClC1Cc2ncsc21 + hydrogen chloride, Cl -> c1nc2c(s1)CC2 + chlorine, ClCl: reverse of the chlorination of a saturated carbon | 28.9 | 28.6 | -20.9
ClC1Cc2scnc21 + hydrogen chloride, Cl -> c1nc2c(s1)CC2 + chlorine, ClCl: reverse of the chlorination of a saturated carbon | 28.8 | 28.4 | -20.8
ClC1CCCc2ncsc21 + hydrogen chloride, Cl -> c1nc2c(s1)CCCC2 + chlorine, ClCl: reverse of the chlorination of a saturated carbon | 30.3 | 29.7 | -21.8
O=[N+]([O-])c1nc2c(s1)CCCC2 + water, O -> c1nc2c(s1)CCCC2 + nitric acid, O[N+](=O)[O-]: reverse of the nitration of the aromatic ring with nitric acid | 24.9 | 23.7 | -17.4